**Reaction enthalpies from bond strengths (calculated, gas phase, 298.15 K, bond dissociation enthalpies in kcal/mol, from a machine-learned potential, ±0.5 kcal/mol)**

COC(=O)C(O)C(=O)CO + hydrogen ([H][H]) → methyl formate (COC=O) + O=C(CO)CO: ΔH -4.0 kcal/mol
  broken: C-C in COC(=O)C(O)C(=O)CO 72.1, H-H in hydrogen ([H][H]) 104.1
  formed: C-H in methyl formate (COC=O) 99.4, C-H in O=C(CO)CO 80.8